Calculated enthalpies of homolysis (isolated molecules, 298.15 K, some bonds left out, from a machine-learned potential, ±2 kJ/mol):

CCOCN(C)c1c(C#N)nn(C#N)c1C(C)c1noc(F)c1O:

bond: radicals formed; enthalpy of homolysis (kJ/mol)
- C-C: CCOCN(C)c1[c]nn(C#N)c1C(C)c1noc(F)c1O + [C]#N; 560.0
- C-F: CCOCN(C)c1c(C#N)nn(C#N)c1C(C)c1no[c]c1O + [F] (fluorine atom); 537.3
- C-O: CCOCN(C)c1c(C#N)nn(C#N)c1C(C)c1[c]c(F)on1 + [OH] (hydroxyl radical); 485.1
- C-N: CCOC[N]C + CC(c1noc(F)c1O)c1[c]c(C#N)nn1C#N; 450.5
- C-H: [CH2]COCN(C)c1c(C#N)nn(C#N)c1C(C)c1noc(F)c1O + [H] (hydrogen atom); 432.1
- C-H: [CH2]C(c1noc(F)c1O)c1c(N(C)COCC)c(C#N)nn1C#N + [H] (hydrogen atom); 431.9
- C-C: C[CH]c1c(N(C)COCC)c(C#N)nn1C#N + Oc1[c]noc1F; 415.3
- C-C: CCOCN(C)c1[c]n(C#N)nc1C#N + C[CH]c1noc(F)c1O; 408.2
- C-H: C[CH]OCN(C)c1c(C#N)nn(C#N)c1C(C)c1noc(F)c1O + [H] (hydrogen atom); 403.2
- C-H: [CH2]N(COCC)c1c(C#N)nn(C#N)c1C(C)c1noc(F)c1O + [H] (hydrogen atom); 397.9
- C-N: CCOCN(C)C1=C(C(C)c2noc(F)c2O)[N]N=C1C#N + [C]#N; 395.8
- C-H: CCO[CH]N(C)c1c(C#N)nn(C#N)c1C(C)c1noc(F)c1O + [H] (hydrogen atom); 392.5
- C-C: [CH3] (methyl radical) + [CH2]OCN(C)c1c(C#N)nn(C#N)c1C(C)c1noc(F)c1O; 370.5
- C-O: [CH2]C (ethyl radical) + CC(c1noc(F)c1O)c1c(N(C)C[O])c(C#N)nn1C#N; 364.3
- C-O: CC[O] + [CH2]N(C)c1c(C#N)nn(C#N)c1C(C)c1noc(F)c1O; 361.3
- O-H: CCOCN(C)c1c(C#N)nn(C#N)c1C(C)c1noc(F)c1[O] + [H] (hydrogen atom); 350.7
- C-C: CCOCN(C)c1c(C#N)nn(C#N)c1[CH]c1noc(F)c1O + [CH3] (methyl radical); 306.2
- C-N: CCOC[N]c1c(C#N)nn(C#N)c1C(C)c1noc(F)c1O + [CH3] (methyl radical); 304.6
- C-N: [CH2]OCC + C[N]c1c(C#N)nn(C#N)c1C(C)c1noc(F)c1O; 293.5

CC(=O)Nc1cccc(CO)c1:

- C-H: CC(=O)Nc1[c]c(CO)ccc1 + [H] (hydrogen atom); 474.7
- C-H: CC(=O)Nc1cc[c]c(CO)c1 + [H] (hydrogen atom); 474.6
- C-H: CC(=O)Nc1[c]ccc(CO)c1 + [H] (hydrogen atom); 474.3
- C-H: CC(=O)Nc1c[c]cc(CO)c1 + [H] (hydrogen atom); 471.0
- C-N: CC([NH])=O + OCc1c[c]ccc1; 459.4
- O-H: CC(=O)Nc1cccc(C[O])c1 + [H] (hydrogen atom); 438.5
- C-C: CC(=O)Nc1c[c]ccc1 + [CH2]O; 415.7
- C-H: [CH2]C(=O)Nc1cccc(CO)c1 + [H] (hydrogen atom); 409.7
- N-H: CC(=O)[N]c1cccc(CO)c1 + [H] (hydrogen atom); 402.8
- C-C: [CH3] (methyl radical) + O=[C]Nc1cccc(CO)c1; 367.6
- C-H: CC(=O)Nc1cccc([CH]O)c1 + [H] (hydrogen atom); 349.0
- C-N: C[C]=O (acetyl radical) + [NH]c1cccc(CO)c1; 347.5
- C-O: [CH2]c1cccc(NC(C)=O)c1 + [OH] (hydroxyl radical); 341.8

C1NCC2CCC2S1:

- C-H: [CH]1CC2SCNCC12 + [H] (hydrogen atom); 413.8
- C-H: [CH]1CC2CNCSC12 + [H] (hydrogen atom); 411.1
- C-H: C1NC[C]2CCC2S1 + [H] (hydrogen atom); 406.3
- N-H: C1[N]CC2CCC2S1 + [H] (hydrogen atom); 388.9
- C-H: C1NCC2CC[C]2S1 + [H] (hydrogen atom); 381.7
- C-H: [CH]1NCSC2CCC12 + [H] (hydrogen atom); 376.9
- C-H: [CH]1NCC2CCC2S1 + [H] (hydrogen atom); 370.5